## Calculated proton affinities (gas phase, 298.15 K, ±2 kJ/mol)

### CC(C)c1nc(CO)cs1

ion formed: atom, proton affinity (kJ/mol)
CC(C)c1[nH+]c(CO)cs1: N, 950.7

### CC(C)c1nc(Cc2ccccc2)cs1

CC(C)c1[nH+]c(Cc2ccccc2)cs1: N, 961.6

### CC(C)c1nc(N(C)C)cs1

CC(C)c1[nH+]c(N(C)C)cs1: N, 950.5
CC(C)c1nc([NH+](C)C)cs1: N, 937.8

### CC(C)c1nc([N+](=O)[O-])cs1

CC(C)c1[nH+]c([N+](=O)[O-])cs1: N, 877.5

### CC(C)c1nccs1

CC(C)c1[nH+]ccs1: N, 932.3

### CCc1csc(Br)n1

CCc1csc(Br)[nH+]1: N, 904.7

### CCc1csc(C#N)n1

CCc1csc(C#N)[nH+]1: N, 867.5
CCc1csc(C#[NH+])n1: N, 793.3

### CCc1csc(C(=O)O)n1

CCc1csc(C(=O)O)[nH+]1: N, 906.3
CCc1csc(C(O)=[OH+])n1: O, 837.4
CCc1csc(C(=O)[OH2+])n1: O, 754.0